## Conformers, calculated (gas phase, atoms numbered as in the SMILES, hydrogens last, ±0.4 kJ/mol)

### OB(O)c1ncnn1/C=C\c1ncnc2ccccc12

{"conformer": "1", "shape": "H21-O1-B2-O3 -179°; O1-B2-O3-H22 0°; O1-B2-C4-N5 -1°; N7-N8-C9-C10 20°; C9-C10-C11-N12 -124°", "delta_e_kj_per_mol": 0.0}
{"conformer": "2", "shape": "H21-O1-B2-O3 -180°; O1-B2-O3-H22 0°; O1-B2-C4-N5 -1°; N7-N8-C9-C10 24°; C9-C10-C11-N12 -127°", "delta_e_kj_per_mol": 0.1}
{"conformer": "3", "shape": "H21-O1-B2-O3 179°; O1-B2-O3-H22 1°; O1-B2-C4-N5 3°; N7-N8-C9-C10 -26°; C9-C10-C11-N12 -56°", "delta_e_kj_per_mol": 4.8}
{"conformer": "4", "shape": "H21-O1-B2-O3 -1°; O1-B2-O3-H22 -177°; O1-B2-C4-N5 168°; N7-N8-C9-C10 138°; C9-C10-C11-N12 -29°", "delta_e_kj_per_mol": 6.1}
{"conformer": "5", "shape": "H21-O1-B2-O3 9°; O1-B2-O3-H22 2°; O1-B2-C4-N5 -132°; N7-N8-C9-C10 -134°; C9-C10-C11-N12 -130°", "delta_e_kj_per_mol": 28.6}

### C=C(C)[C@H]1C[C@@H]1/C=C/C(F)F

{"conformer": "1", "shape": "C1-C2-C4-C5 20°; C5-C6-C7-C8 7°; C7-C8-C9-F10 120°", "delta_e_kj_per_mol": 0.0}
{"conformer": "2", "shape": "C1-C2-C4-C5 21°; C5-C6-C7-C8 -85°; C7-C8-C9-F10 -120°", "delta_e_kj_per_mol": 1.0}
{"conformer": "3", "shape": "C1-C2-C4-C5 -96°; C5-C6-C7-C8 -33°; C7-C8-C9-F10 -122°", "delta_e_kj_per_mol": 2.9}
{"conformer": "4", "shape": "C1-C2-C4-C5 20°; C5-C6-C7-C8 -19°; C7-C8-C9-F10 -126°", "delta_e_kj_per_mol": 4.6}
{"conformer": "5", "shape": "C1-C2-C4-C5 -93°; C5-C6-C7-C8 16°; C7-C8-C9-F10 124°", "delta_e_kj_per_mol": 4.6}